Computed geometry (gas phase, Å, at the energy minimum)

25
C9H11F3O2
F 2.741 -0.600 -0.787
C -1.252 -0.209 -2.390
O -0.224 -0.891 2.122
C 2.857 -0.683 0.541
H 1.844 0.758 2.999
C -0.493 0.080 -1.131
H 0.757 0.593 1.100
C -2.770 1.517 -3.388
H -0.638 -0.739 4.077
F 3.127 0.561 0.972
C 0.536 -0.474 1.042
H -1.482 -1.276 -2.431
H -2.058 1.728 -4.175
O 1.782 -1.212 1.135
C 1.089 0.417 3.688
C 0.084 -0.387 3.357
C -0.201 -0.826 -0.201
F 3.899 -1.446 0.817
H -3.692 2.078 -3.387
H -0.630 0.029 -3.255
H -0.488 -1.865 -0.302
H -3.247 0.408 -1.679
H -0.183 1.110 -0.982
C -2.518 0.596 -2.459
H 1.160 0.733 4.716
SMILES: C=CC/C=C/[C@@H](OC=C)OC(F)(F)F